# Deprotonation enthalpies (calculated, gas phase, 298.15 K, from a machine-learned potential, ±0.5 kcal/mol)

## O=C(NCS)NC[N+](=O)[O-]

ion formed: atom | deprotonation enthalpy (kcal/mol)
O=C(NC[S-])NC[N+](=O)[O-]: S | 331.5
O=C([N-]C[N+](=O)[O-])NCS: N | 338.2
O=C(N[CH-][N+](=O)[O-])NCS: C | 339.6
O=C([N-]CS)NC[N+](=O)[O-]: N | 340.2

## O=C(NC[N+](=O)[O-])NCC(F)(F)F

O=C([N-]CC(F)(F)F)NC[N+](=O)[O-]: N | 336.9
O=C([N-]C[N+](=O)[O-])NCC(F)(F)F: N | 337.3
O=C(N[CH-][N+](=O)[O-])NCC(F)(F)F: C | 338.7